# Bond lengths and angles of C[Si](C)(C)[C@@H](O)/C=C/[C@H]1CO1, computed (gas phase, atoms numbered as in the SMILES, hydrogens last)

bond,length (Å)
C1-Si2,1.864
Si2-C3,1.863
Si2-C4,1.868
Si2-C5,1.906
C5-O6,1.429
C5-C7,1.491
C7=C8,1.335
C8-C9,1.480
C9-C10,1.468
C10-O11,1.429
O11-C9,1.425

angle,value (degrees)
C1-Si2-C3,110.8
C1-Si2-C4,110.8
C1-Si2-C5,107.9
C3-Si2-C4,111.0
C3-Si2-C5,108.2
C4-Si2-C5,108.0
Si2-C5-O6,105.9
Si2-C5-C7,111.3
O6-C5-C7,113.4
C5-C7-C8,125.0
C7-C8-C9,122.9
C8-C9-C10,121.4
C8-C9-O11,116.9
C10-C9-O11,59.1